# Conformers (computed, isolated molecules, atoms numbered as in the SMILES, hydrogens last, ±0.4 kJ/mol)

## C=C[C@H](S/C=C/B(O)O)[Si](C)(C)C

conformer: shape, ΔE (kJ/mol)
1: C1-C2-C3-S4 -125°; C2-C3-S4-C5 62°; C3-S4-C5-C6 175°; C5-C6-B7-O8 -180°; C6-B7-O8-H20 0°, 0.00
2: C1-C2-C3-S4 -126°; C2-C3-S4-C5 59°; C3-S4-C5-C6 171°; C5-C6-B7-O8 -7°; C6-B7-O8-H20 -3°, 2.64
3: C1-C2-C3-S4 -131°; C2-C3-S4-C5 161°; C3-S4-C5-C6 170°; C5-C6-B7-O8 1°; C6-B7-O8-H20 180°, 8.71

## C=C[C@H](S/C=C\B(O)O)[Si](C)(C)C

1: C1-C2-C3-S4 -125°; C2-C3-S4-C5 64°; C3-S4-C5-C6 145°; C5-C6-B7-O8 173°; C6-B7-O8-H20 179°, 0.00
2: C1-C2-C3-S4 -127°; C2-C3-S4-C5 58°; C3-S4-C5-C6 -145°; C5-C6-B7-O8 -173°; C6-B7-O8-H20 -179°, 0.99
3: C1-C2-C3-S4 19°; C2-C3-S4-C5 69°; C3-S4-C5-C6 148°; C5-C6-B7-O8 169°; C6-B7-O8-H20 -2°, 12.87
4: C1-C2-C3-S4 -127°; C2-C3-S4-C5 63°; C3-S4-C5-C6 176°; C5-C6-B7-O8 -178°; C6-B7-O8-H20 -180°, 20.62

## C=C[C@H](S/C=C\B(O)O)c1ccc(C#N)cc1

1: C1-C2-C3-S4 -113°; C2-C3-S4-C5 63°; C3-S4-C5-C6 141°; C5-C6-B7-O8 173°; C6-B7-O8-H24 179°, 0.00
2: C1-C2-C3-S4 125°; C2-C3-S4-C5 171°; C3-S4-C5-C6 -141°; C5-C6-B7-O8 8°; C6-B7-O8-H24 0°, 1.78
3: C1-C2-C3-S4 -115°; C2-C3-S4-C5 60°; C3-S4-C5-C6 -140°; C5-C6-B7-O8 -174°; C6-B7-O8-H24 -179°, 2.25

## C=C[C@H](S/C=C/B(O)O)c1ccc(C)cc1

1: C1-C2-C3-S4 -114°; C2-C3-S4-C5 61°; C3-S4-C5-C6 172°; C5-C6-B7-O8 -179°; C6-B7-O8-H23 0°, 0.00
2: C1-C2-C3-S4 -108°; C2-C3-S4-C5 -169°; C3-S4-C5-C6 -165°; C5-C6-B7-O8 5°; C6-B7-O8-H23 3°, 4.04
3: C1-C2-C3-S4 122°; C2-C3-S4-C5 -52°; C3-S4-C5-C6 -166°; C5-C6-B7-O8 4°; C6-B7-O8-H23 3°, 6.72
4: C1-C2-C3-S4 -109°; C2-C3-S4-C5 -173°; C3-S4-C5-C6 -173°; C5-C6-B7-O8 -1°; C6-B7-O8-H23 180°, 14.18